**Computed proton affinities of N#CCC(=O)C(O)c1ccc([N+](=O)[O-])cc1 (isolated molecules, 298.15 K, ±3 kJ/mol)**

ion formed,atom,proton affinity (kJ/mol)
[NH+]#CCC(=O)C(O)c1ccc([N+](=O)[O-])cc1,N,779
N#CCC(=[OH+])C(O)c1ccc([N+](=O)[O-])cc1,O,773
N#CCC(=O)C([OH2+])c1ccc([N+](=O)[O-])cc1,O,760